Tautomeric equilibria (calculated, gas phase, 298.15 K, ±0.5 kcal/mol)

| tautomer A | tautomer B | ΔH (A to B) (kcal/mol) | ΔG (A to B) (kcal/mol) |
| --- | --- | --- | --- |
| CNc1c[nH]ccc1=NC(=O)c1cnccn1 | CNc1cnccc1NC(=O)c1cnccn1 | -15.2 | -14.2 |
| CNc1cnccc1N=C(O)c1cnccn1 | CNc1cnccc1NC(=O)c1cnccn1 | -10.8 | -10.3 |
| CN=C1C=NC=CC1=NC(=O)C1C=NC=CN1 | CNc1cnccc1NC(=O)c1cnccn1 | -62.1 | -60.9 |
| NC(O)=C1CCN(C2CC2)CC1 | NC(=O)C1CCN(C2CC2)CC1 | -23.8 | -24.6 |
| N=C(O)C1CCN(C2CC2)CC1 | NC(=O)C1CCN(C2CC2)CC1 | -11.4 | -12.3 |
| C=C(O)OC1CCN(Br)C1 | CC(=O)OC1CCN(Br)C1 | -26.1 | -26.9 |
| N=C(O)c1cnc(Cl)[nH]1 | NC(=O)c1c[nH]c(Cl)n1 | -14.6 | -14.9 |
| NC(O)=C1C=NC(Cl)=N1 | NC(=O)c1c[nH]c(Cl)n1 | -18.4 | -18.6 |
| N=C(O)C1C=NC(Cl)=N1 | NC(=O)c1c[nH]c(Cl)n1 | -32.3 | -32.6 |
| N=C(O)c1c[nH]c(Cl)n1 | NC(=O)c1c[nH]c(Cl)n1 | -12.9 | -13.4 |
| N#Cc1cccc(C(O)=Cc2ccccc2)c1 | N#Cc1cccc(C(=O)Cc2ccccc2)c1 | -6.7 | -6.6 |
| N#CCC=C(O)N=CC(F)(F)F | N#CCCC(=O)N=CC(F)(F)F | -10.9 | -11.4 |